Distorted molecules: computed positions (Å), relaxed positions (Å), forces (kcal/mol/Å, ±0.2) and work on the way back, half of force times distance (kcal/mol); atoms in the order of the SMILES, hydrogens last

**N#C/C=C\[C@H]1C[C@H]1Br**

{"atoms": ["N", "C", "C", "C", "C", "C", "C", "Br", "H", "H", "H", "H", "H", "H"],
 "positions": [[-1.825, 2.389, -0.78], [-1.727, 1.57, 0.037], [-1.539, 0.63, 1.026], [-0.679, -0.498, 0.828], [0.055, -0.797, -0.345], [0.945, 0.221, -1.014], [1.508, -0.823, -0.342], [2.451, -0.643, 1.377], [-2.084, 0.772, 2.016], [-0.674, -1.237, 1.742], [-0.499, -1.505, -0.992], [1.036, 1.26, -0.505], [0.926, 0.371, -2.065], [1.972, -1.741, -0.84]],
 "relaxed_positions": [[-1.836, 2.416, -0.78], [-1.68, 1.603, 0.03], [-1.505, 0.607, 1.043], [-0.724, -0.466, 0.874], [0.037, -0.775, -0.356], [0.924, 0.261, -1.001], [1.531, -0.915, -0.313], [2.445, -0.657, 1.343], [-2.047, 0.763, 1.965], [-0.658, -1.178, 1.688], [-0.456, -1.477, -1.019], [0.998, 1.214, -0.502], [0.974, 0.3, -2.079], [1.997, -1.695, -0.892]],
 "forces": [[-2.7, -1.0, -1.2], [-0.1, 32.1, -27.5], [37.1, -89.0, 46.9], [-82.6, 47.5, 103.6], [-24.3, -8.3, -38.3], [-37.0, 139.2, -8.5], [92.4, -142.8, 38.4], [-8.2, 4.4, -16.2], [19.2, -7.2, -35.6], [4.8, 32.7, -45.4], [18.1, 7.1, 5.4], [-9.8, -44.4, -16.9], [5.1, -9.5, -17.0], [-11.9, 39.5, 12.3]],
 "work": [[0.0], [0.6], [2.1], [5.0], [0.3], [3.1], [8.2], [0.3], [1.3], [2.2], [0.4], [1.2], [0.6], [0.4]]}

Sum of the work: 25.7 kcal/mol. Energy above the relaxed shape: 25.7 kcal/mol

**COc1ccc(-c2ccc(C)s2)cc1**

{"atoms": ["C", "O", "C", "C", "C", "C", "C", "C", "C", "C", "C", "S", "C", "C", "H", "H", "H", "H", "H", "H", "H", "H", "H", "H", "H", "H"],
 "positions": [[3.52, -2.458, -2.801], [2.204, -2.79, -2.482], [1.489, -1.934, -1.68], [1.979, -0.761, -1.179], [1.167, 0.121, -0.418], [-0.153, -0.31, -0.068], [-0.976, 0.523, 0.75], [-2.014, 0.166, 1.588], [-2.607, 1.279, 2.293], [-1.995, 2.487, 1.966], [-2.403, 3.83, 2.529], [-0.786, 2.25, 0.846], [-0.632, -1.457, -0.598], [0.161, -2.318, -1.388], [3.93, -3.262, -3.387], [4.137, -2.395, -1.888], [3.589, -1.513, -3.295], [2.972, -0.468, -1.37], [1.567, 0.978, 0.021], [-2.327, -0.84, 1.719], [-3.415, 1.167, 2.972], [-1.524, 4.358, 2.93], [-3.128, 3.716, 3.25], [-2.819, 4.513, 1.751], [-1.646, -1.729, -0.4], [-0.212, -3.215, -1.801]],
 "relaxed_positions": [[3.5, -2.458, -2.769], [2.161, -2.8, -2.469], [1.467, -1.933, -1.686], [1.98, -0.741, -1.183], [1.177, 0.068, -0.382], [-0.135, -0.281, -0.075], [-0.976, 0.562, 0.779], [-2.006, 0.187, 1.598], [-2.597, 1.281, 2.289], [-2.02, 2.483, 1.995], [-2.381, 3.837, 2.513], [-0.744, 2.273, 0.855], [-0.636, -1.48, -0.602], [0.152, -2.296, -1.392], [3.886, -3.266, -3.38], [4.097, -2.372, -1.86], [3.552, -1.521, -3.327], [2.993, -0.436, -1.392], [1.595, 0.981, 0.024], [-2.311, -0.841, 1.724], [-3.417, 1.184, 2.986], [-1.522, 4.34, 2.956], [-3.147, 3.736, 3.279], [-2.773, 4.476, 1.724], [-1.66, -1.763, -0.401], [-0.235, -3.219, -1.801]],
 "forces": [[16.9, -3.7, 29.6], [-21.5, -3.2, 6.2], [-21.3, -29.1, -8.8], [-18.7, 41.4, 21.1], [-23.6, -75.3, -11.1], [55.5, 50.3, -12.4], [-32.4, 24.0, 31.6], [1.1, 28.6, 3.8], [33.3, -2.6, -30.3], [-46.6, -14.2, 33.0], [47.1, 19.3, -57.6], [30.5, -2.0, -25.2], [6.3, -59.5, -30.2], [13.7, 41.0, 14.5], [-2.4, -2.6, -8.7], [-3.5, 0.5, -4.1], [0.6, 13.7, -14.0], [22.6, 6.4, -5.4], [14.1, 29.6, 10.1], [-4.2, -15.1, 2.4], [-11.0, 1.9, 10.7], [-8.3, -4.6, 2.2], [-34.1, -8.2, 39.8], [6.2, -13.9, 8.6], [-10.8, -5.0, 1.2], [-9.5, -17.7, -7.1]],
 "work": [[0.3], [0.5], [0.2], [0.4], [1.7], [1.3], [0.9], [0.3], [0.2], [1.1], [1.0], [0.5], [0.7], [0.4], [0.0], [0.0], [0.2], [0.4], [0.3], [0.0], [0.1], [0.1], [0.8], [0.3], [0.2], [0.1]]}

Sum of the work: 12.0 kcal/mol. Energy above the relaxed shape: 11.7 kcal/mol

**C[Si](C)(C)[C@H](C#N)Cc1ccc(Cl)cc1**

{"atoms": ["C", "Si", "C", "C", "C", "C", "N", "C", "C", "C", "C", "C", "Cl", "C", "C", "H", "H", "H", "H", "H", "H", "H", "H", "H", "H", "H", "H", "H", "H", "H", "H"],
 "positions": [[-1.446, -0.431, -1.088], [-0.906, 1.26, -0.78], [-1.656, 1.999, 0.768], [-1.242, 2.436, -2.214], [1.032, 1.353, -0.584], [1.636, 0.757, -1.738], [2.102, 0.309, -2.733], [1.598, 0.759, 0.716], [1.207, -0.671, 0.991], [0.343, -1.028, 2.043], [-0.093, -2.295, 2.213], [0.389, -3.304, 1.445], [-0.13, -4.926, 1.718], [1.28, -3.028, 0.418], [1.683, -1.708, 0.21], [-0.911, -0.828, -1.979], [-2.562, -0.397, -1.43], [-1.33, -1.103, -0.271], [-2.721, 2.097, 0.64], [-1.223, 2.929, 1.034], [-1.507, 1.333, 1.621], [-2.294, 2.445, -2.446], [-0.929, 3.454, -2.058], [-0.731, 2.038, -3.16], [1.263, 2.453, -0.552], [2.677, 0.812, 0.731], [1.265, 1.386, 1.548], [-0.076, -0.205, 2.669], [-0.8, -2.508, 3.068], [1.662, -3.851, -0.235], [2.409, -1.521, -0.604]],
 "relaxed_positions": [[-1.461, -0.43, -1.139], [-0.879, 1.3, -0.781], [-1.638, 1.986, 0.78], [-1.256, 2.412, -2.227], [1.024, 1.357, -0.564], [1.64, 0.781, -1.751], [2.092, 0.3, -2.704], [1.6, 0.751, 0.739], [1.201, -0.679, 0.994], [0.323, -0.994, 2.029], [-0.092, -2.301, 2.255], [0.385, -3.309, 1.43], [-0.128, -4.941, 1.693], [1.278, -3.029, 0.403], [1.685, -1.718, 0.195], [-0.925, -0.846, -1.994], [-2.525, -0.417, -1.387], [-1.318, -1.1, -0.291], [-2.712, 2.122, 0.644], [-1.213, 2.96, 1.03], [-1.494, 1.322, 1.631], [-2.328, 2.433, -2.424], [-0.931, 3.437, -2.044], [-0.758, 2.056, -3.131], [1.28, 2.422, -0.572], [2.689, 0.831, 0.711], [1.255, 1.368, 1.568], [-0.044, -0.206, 2.675], [-0.774, -2.538, 3.057], [1.648, -3.828, -0.221], [2.379, -1.504, -0.606]],
 "forces": [[-46.7, -9.5, -54.8], [20.5, 42.7, 5.2], [3.8, -31.9, 0.2], [16.6, -35.6, -30.0], [-12.8, 18.7, 18.7], [33.2, -19.9, -72.2], [-26.3, 21.4, 55.9], [-5.4, -4.5, 16.9], [-7.1, -2.7, 11.6], [0.3, 70.0, -8.8], [-42.2, -16.0, 66.3], [11.0, -23.0, -26.6], [-1.1, -3.2, 0.6], [10.4, -15.8, -14.9], [19.2, -11.3, -23.4], [-4.1, 2.2, 13.2], [40.7, -3.4, 17.8], [0.3, -12.3, 14.4], [-9.7, 4.9, -1.3], [7.0, 23.5, 2.2], [-0.7, -0.9, -0.8], [-11.9, 1.1, -1.3], [5.7, 7.7, 4.6], [-13.0, 14.0, 29.1], [-2.7, -20.5, -7.5], [8.9, 3.3, -5.1], [-2.1, -1.9, -1.9], [10.1, -19.6, -9.9], [20.1, 2.8, -28.0], [-8.8, 20.4, 17.1], [-13.4, -0.6, 12.8]],
 "work": [[1.7], [1.1], [0.2], [0.5], [0.3], [0.3], [0.8], [0.2], [0.0], [1.2], [1.4], [0.2], [0.0], [0.1], [0.3], [-0.1], [1.2], [-0.2], [0.0], [0.4], [0.0], [0.2], [0.0], [0.7], [0.4], [0.1], [0.0], [0.1], [0.4], [0.4], [0.2]]}

Sum of the work: 12.4 kcal/mol. Energy above the relaxed shape: 12.6 kcal/mol

**O=S(=O)(O)Oc1ccc(CO)o1**

{"atoms": ["O", "S", "O", "O", "O", "C", "C", "C", "C", "C", "O", "O", "H", "H", "H", "H", "H", "H"],
 "positions": [[1.842, -1.823, 1.505], [2.674, -0.819, 1.063], [3.956, -0.546, 1.5], [2.829, -0.936, -0.519], [1.898, 0.605, 1.138], [0.557, 0.586, 0.9], [-0.497, 1.044, 1.604], [-1.622, 0.766, 0.772], [-1.181, 0.189, -0.341], [-1.87, -0.4, -1.54], [-1.428, 0.29, -2.756], [0.204, 0.029, -0.297], [1.981, -1.033, -0.883], [-0.458, 1.479, 2.595], [-2.666, 0.999, 1.058], [-2.911, -0.238, -1.373], [-1.662, -1.393, -1.702], [-1.622, 1.236, -2.627]],
 "relaxed_positions": [[1.827, -1.829, 1.5], [2.682, -0.809, 1.023], [3.96, -0.554, 1.543], [2.844, -0.932, -0.526], [1.891, 0.593, 1.144], [0.557, 0.562, 0.903], [-0.487, 1.025, 1.618], [-1.633, 0.778, 0.789], [-1.192, 0.176, -0.342], [-1.868, -0.346, -1.553], [-1.447, 0.291, -2.748], [0.178, 0.045, -0.289], [1.971, -1.062, -0.928], [-0.442, 1.475, 2.592], [-2.659, 1.007, 1.017], [-2.945, -0.253, -1.4], [-1.638, -1.402, -1.691], [-1.602, 1.233, -2.655]],
 "forces": [[-37.8, -43.8, 30.1], [13.1, 49.7, -75.8], [31.9, 3.1, 26.2], [40.6, 3.8, 36.3], [-6.2, -3.9, 9.3], [13.7, -9.6, -7.7], [15.4, 0.6, 9.6], [-37.7, 21.6, 30.2], [11.1, -38.5, -38.3], [19.7, 84.8, -3.2], [-12.6, 0.3, 19.7], [-19.3, 17.0, 15.6], [-46.4, -6.4, -23.6], [-1.3, -1.6, -7.8], [20.8, -6.8, -12.1], [-20.5, -2.8, -1.0], [12.1, -51.5, -5.2], [3.5, -16.0, -2.2]],
 "work": [[0.3], [1.8], [0.6], [0.2], [0.1], [0.1], [0.1], [0.6], [0.2], [2.3], [0.2], [0.4], [0.9], [0.0], [0.3], [0.4], [0.3], [0.1]]}

Sum of the work: 9.0 kcal/mol. Energy above the relaxed shape: 8.9 kcal/mol

**N#C/C=C/[C@H](C=O)c1ccc(C(F)(F)F)cc1**

{"atoms": ["N", "C", "C", "C", "C", "C", "O", "C", "C", "C", "C", "C", "F", "F", "F", "C", "C", "H", "H", "H", "H", "H", "H", "H", "H"],
 "positions": [[3.357, 1.351, -4.264], [2.888, 1.507, -3.196], [2.437, 1.591, -1.889], [2.23, 0.575, -1.051], [1.684, 0.744, 0.185], [2.523, 0.033, 1.347], [3.498, -0.702, 1.06], [0.257, 0.159, 0.492], [-0.835, 1.034, 0.512], [-2.211, 0.499, 0.543], [-2.365, -0.888, 0.569], [-3.764, -1.435, 0.727], [-4.089, -1.47, 1.983], [-4.633, -0.532, 0.198], [-3.858, -2.505, 0.093], [-1.254, -1.768, 0.468], [0.003, -1.18, 0.377], [2.323, 2.699, -1.557], [2.351, -0.387, -1.45], [1.62, 1.839, 0.601], [2.268, 0.283, 2.345], [-0.768, 2.106, 0.586], [-3.008, 1.209, 0.737], [-1.389, -2.779, 0.447], [0.831, -1.75, 0.321]],
 "relaxed_positions": [[3.364, 1.299, -4.282], [2.965, 1.424, -3.202], [2.466, 1.606, -1.874], [2.191, 0.572, -1.073], [1.643, 0.742, 0.308], [2.503, 0.041, 1.347], [3.413, -0.7, 1.078], [0.231, 0.193, 0.412], [-0.857, 1.053, 0.539], [-2.15, 0.55, 0.61], [-2.356, -0.824, 0.553], [-3.747, -1.372, 0.682], [-4.072, -1.583, 1.965], [-4.659, -0.533, 0.182], [-3.883, -2.539, 0.047], [-1.277, -1.694, 0.43], [0.012, -1.183, 0.36], [2.322, 2.628, -1.55], [2.355, -0.44, -1.42], [1.616, 1.803, 0.571], [2.211, 0.237, 2.392], [-0.696, 2.122, 0.575], [-2.991, 1.22, 0.701], [-1.445, -2.759, 0.384], [0.849, -1.862, 0.263]],
 "forces": [[-20.8, 10.5, 36.8], [37.5, -26.9, -71.4], [-8.4, 74.4, 37.8], [15.9, 12.4, -97.7], [-45.9, 22.7, 197.7], [70.4, -27.6, -86.7], [-62.3, 39.4, 26.1], [-12.4, 55.7, -48.4], [-60.0, -27.7, 10.8], [74.7, 10.1, 18.6], [10.1, 5.7, -1.6], [40.4, 119.8, -8.1], [-13.6, -30.6, 40.3], [-7.9, -5.3, -9.1], [-27.7, -93.8, -27.3], [-7.2, 91.8, 0.6], [-43.7, 0.2, 16.5], [-0.7, -48.3, -6.4], [6.7, -30.8, -5.6], [5.1, -38.7, -28.2], [-10.5, 2.3, 28.2], [9.5, 3.5, -3.7], [-1.5, -8.4, -8.9], [-5.6, -56.7, -1.7], [57.9, -53.8, -8.4]],
 "work": [[-0.7], [2.8], [0.7], [0.7], [13.1], [-0.8], [2.9], [3.0], [0.5], [3.2], [0.2], [4.3], [1.3], [0.2], [2.6], [3.5], [-0.3], [1.7], [0.7], [1.1], [0.9], [0.4], [0.1], [-0.4], [3.8]]}

Sum of the work: 45.5 kcal/mol. Energy above the relaxed shape: 44.9 kcal/mol